Electron affinities of radicals, calculated (gas phase, 298.15 K, machine-learned potential, ±0.4 kcal/mol):

radical: anion, electron affinity (kcal/mol)
[C]#CC=CCC(C)(C)C: [C-]#CC=CCC(C)(C)C, 71.1
COC([O])CC#N: COC([O-])CC#N, 70.9
COC(O)[CH]C#N: COC(O)[CH-]C#N, 47.0
CC1CC[N]CO1: CC1CC[N-]CO1, 28.5